Conformers (calculated, isolated molecules, atoms numbered as in the SMILES, hydrogens last, ±0.4 kJ/mol)

O=C(O)Cc1ccc(Br)s1:

conformer: shape | relative energy (kJ/mol)
1: O1-C2-O3-H11 0°; O1-C2-C4-C5 0°; C2-C4-C5-C6 110° | 0.0
2: O1-C2-O3-H11 -2°; O1-C2-C4-C5 96°; C2-C4-C5-C6 107° | 0.3
3: O1-C2-O3-H11 -177°; O1-C2-C4-C5 158°; C2-C4-C5-C6 95° | 11.7
4: O1-C2-O3-H11 180°; O1-C2-C4-C5 3°; C2-C4-C5-C6 109° | 22.6

O=C(O)Cc1ccc(C(F)(F)F)s1:

1: O1-C2-O3-H14 0°; O1-C2-C4-C5 2°; C2-C4-C5-C6 104°; C7-C8-C9-F10 -10° | 0.0
2: O1-C2-O3-H14 1°; O1-C2-C4-C5 -103°; C2-C4-C5-C6 -97°; C7-C8-C9-F10 126° | 0.9
3: O1-C2-O3-H14 -178°; O1-C2-C4-C5 162°; C2-C4-C5-C6 90°; C7-C8-C9-F10 5° | 14.5
4: O1-C2-O3-H14 180°; O1-C2-C4-C5 0°; C2-C4-C5-C6 101°; C7-C8-C9-F10 108° | 23.2

O=C(O)Cc1ccc(C2CC2)s1:

1: O1-C2-O3-H13 0°; O1-C2-C4-C5 0°; C2-C4-C5-C6 -104°; C7-C8-C9-C10 32° | 0.0
2: O1-C2-O3-H13 -2°; O1-C2-C4-C5 101°; C2-C4-C5-C6 108°; C7-C8-C9-C10 -33° | 0.2
3: O1-C2-O3-H13 -2°; O1-C2-C4-C5 97°; C2-C4-C5-C6 105°; C7-C8-C9-C10 30° | 0.3
4: O1-C2-O3-H13 0°; O1-C2-C4-C5 -2°; C2-C4-C5-C6 103°; C7-C8-C9-C10 98° | 0.4
5: O1-C2-O3-H13 0°; O1-C2-C4-C5 -2°; C2-C4-C5-C6 109°; C7-C8-C9-C10 105° | 0.4

O=C(O)Cc1ccc(CCO)s1:

1: O1-C2-O3-H13 0°; O1-C2-C4-C5 2°; C2-C4-C5-C6 -102°; C7-C8-C9-C10 99°; C8-C9-C10-O11 -61° | 0.0
2: O1-C2-O3-H13 0°; O1-C2-C4-C5 2°; C2-C4-C5-C6 105°; C7-C8-C9-C10 95°; C8-C9-C10-O11 -61° | 0.8
3: O1-C2-O3-H13 -2°; O1-C2-C4-C5 99°; C2-C4-C5-C6 106°; C7-C8-C9-C10 -95°; C8-C9-C10-O11 61° | 0.9
4: O1-C2-O3-H13 0°; O1-C2-C4-C5 3°; C2-C4-C5-C6 104°; C7-C8-C9-C10 -94°; C8-C9-C10-O11 -66° | 1.1
5: O1-C2-O3-H13 2°; O1-C2-C4-C5 -100°; C2-C4-C5-C6 76°; C7-C8-C9-C10 94°; C8-C9-C10-O11 66° | 3.5

O=C(O)Cc1ccc(CF)s1:

1: O1-C2-O3-H12 0°; O1-C2-C4-C5 -1°; C2-C4-C5-C6 105°; C7-C8-C9-F10 103° | 0.0
2: O1-C2-O3-H12 0°; O1-C2-C4-C5 2°; C2-C4-C5-C6 -97°; C7-C8-C9-F10 -102° | 0.2
3: O1-C2-O3-H12 -2°; O1-C2-C4-C5 96°; C2-C4-C5-C6 93°; C7-C8-C9-F10 101° | 0.9
4: O1-C2-O3-H12 2°; O1-C2-C4-C5 -100°; C2-C4-C5-C6 79°; C7-C8-C9-F10 -105° | 1.0
5: O1-C2-O3-H12 0°; O1-C2-C4-C5 -6°; C2-C4-C5-C6 88°; C7-C8-C9-F10 -104° | 1.7

O=C(O)Cc1ccc(O)s1:

1: O1-C2-O3-H11 2°; O1-C2-C4-C5 -90°; C2-C4-C5-C6 -109°; C7-C8-O9-H16 2° | 0.0
2: O1-C2-O3-H11 0°; O1-C2-C4-C5 -1°; C2-C4-C5-C6 106°; C7-C8-O9-H16 -1° | 0.0
3: O1-C2-O3-H11 -2°; O1-C2-C4-C5 96°; C2-C4-C5-C6 109°; C7-C8-O9-H16 -173° | 0.9
4: O1-C2-O3-H11 0°; O1-C2-C4-C5 1°; C2-C4-C5-C6 111°; C7-C8-O9-H16 -154° | 1.0
5: O1-C2-O3-H11 2°; O1-C2-C4-C5 -102°; C2-C4-C5-C6 105°; C7-C8-O9-H16 -170° | 1.2